## Calculated geometry and vibrations (isolated molecules, Å, at the energy minimum)

### O=C(O)C/C=C\C=C\c1ccncc1, C11H11NO2

Frequencies (harmonic, cm-1): 25, 30, 47, 73, 92, 144, 174, 216, 268, 313, 385, 403, 423, 447, 542, 570, 606, 614, 641, 677, 725, 753, 773, 823, 863, 879, 892, 909, 956, 971, 982, 997, 1004, 1008, 1013, 1090, 1110, 1129, 1171, 1222, 1240, 1250, 1263, 1266, 1310, 1320, 1342, 1365, 1388, 1432, 1449, 1492, 1531, 1597, 1639, 1656, 1690, 1811, 3086, 3143, 3146, 3159, 3170, 3174, 3185, 3190, 3194, 3200, 3768
Zero-point energy: 523 kJ/mol
Entropy at 298.15 K (vibrations below 60 cm^-1 counted as 60): 477.9 J/(mol K)
Rotational constants (GHz): 1.614, 0.287, 0.252

25
O=C(O)C/C=C\C=C\c1ccncc1
O 1.7387 -2.3287 0.9063
C 1.9553 -2.7743 -0.1906
O 1.9086 -4.0922 -0.4643
C 2.2678 -1.9569 -1.4173
C 1.0408 -1.8130 -2.2846
C 0.0217 -0.9812 -2.0131
C -0.0607 -0.1308 -0.8443
C -1.0977 0.6943 -0.6145
C -1.2416 1.5531 0.5601
C -0.4595 1.4143 1.7107
C -0.6602 2.2819 2.7727
N -1.5708 3.2626 2.7818
C -2.3223 3.3841 1.6861
C -2.2008 2.5661 0.5702
H 1.6572 -4.5325 0.3576
H 3.0591 -2.4506 -1.9763
H 2.6266 -0.9881 -1.0794
H 0.9884 -2.4364 -3.1662
H -0.8119 -0.9442 -2.7048
H 0.7436 -0.1899 -0.1223
H -1.8953 0.7523 -1.3482
H 0.2811 0.6314 1.7942
H -0.0634 2.1833 3.6703
H -3.0607 4.1754 1.7017
H -2.8441 2.7202 -0.2857

### Cc1cc(Cl)nc(Cl)c1NC(=O)[C@@]1(O)OCC[C@H]1C(=O)O, C12H12Cl2N2O5

Frequencies (harmonic, cm-1): 24, 37, 60, 84, 88, 98, 110, 121, 143, 161, 167, 190, 211, 218, 239, 257, 269, 309, 347, 372, 381, 408, 421, 429, 454, 500, 514, 538, 553, 564, 575, 602, 623, 629, 714, 742, 748, 750, 782, 812, 870, 873, 886, 900, 917, 947, 967, 1003, 1032, 1055, 1065, 1093, 1107, 1130, 1138, 1159, 1177, 1221, 1236, 1237, 1256, 1265, 1282, 1310, 1313, 1340, 1368, 1394, 1413, 1418, 1433, 1467, 1480, 1489, 1499, 1530, 1557, 1596, 1629, 1757, 1806, 3053, 3080, 3096, 3130, 3132, 3134, 3142, 3157, 3216, 3583, 3724, 3747
Zero-point energy: 634 kJ/mol
Entropy at 298.15 K (vibrations below 60 cm^-1 counted as 60): 602.6 J/(mol K)
Rotational constants (GHz): 0.553, 0.161, 0.138

33
Cc1cc(Cl)nc(Cl)c1NC(=O)[C@@]1(O)OCC[C@H]1C(=O)O
C 2.5820 -1.2060 -1.6349
C 1.2420 -1.8033 -1.9278
C 1.1438 -2.9471 -2.7143
C -0.1115 -3.4420 -3.0281
Cl -0.2384 -4.8614 -4.0030
N -1.2473 -2.8858 -2.6446
C -1.1515 -1.8135 -1.8845
Cl -2.6470 -1.0718 -1.4236
C 0.0484 -1.2322 -1.4675
N 0.0337 -0.0835 -0.6537
C 0.6714 0.0048 0.5357
O 1.3977 -0.8476 1.0131
C 0.4296 1.3086 1.3050
O 1.5952 1.6126 2.0126
O 0.1114 2.3226 0.4071
C -0.6381 3.3504 1.0883
C -0.9918 2.7801 2.4642
C -0.7652 1.2806 2.2922
C -1.9681 0.6029 1.6876
O -2.8527 1.1632 1.0925
O -1.9259 -0.7282 1.8643
H 2.5240 -0.1191 -1.6044
H 2.9371 -1.5392 -0.6615
H 3.2969 -1.5019 -2.3989
H 2.0296 -3.4323 -3.0951
H -0.5711 0.6878 -0.8949
H 2.0785 0.7788 2.0956
H -0.0210 4.2433 1.1555
H -1.5204 3.5518 0.4870
H -2.0164 3.0081 2.7435
H -0.3138 3.1584 3.2243
H -0.4736 0.7616 3.2009
H -2.6676 -1.1006 1.3677

### CC(=O)OCC(=O)O[C@@H](C)Cc1ccccc1, C13H16O4

Frequencies (harmonic, cm-1): 20, 24, 35, 40, 49, 82, 86, 105, 123, 175, 235, 240, 254, 298, 315, 358, 373, 405, 412, 444, 488, 515, 576, 604, 622, 629, 664, 714, 753, 760, 839, 859, 863, 869, 906, 924, 937, 968, 990, 1006, 1011, 1019, 1050, 1059, 1073, 1074, 1093, 1122, 1129, 1173, 1175, 1199, 1231, 1239, 1251, 1281, 1310, 1328, 1335, 1361, 1381, 1396, 1409, 1421, 1431, 1471, 1481, 1488, 1488, 1490, 1498, 1508, 1533, 1632, 1654, 1805, 1816, 3048, 3050, 3068, 3086, 3092, 3108, 3131, 3138, 3145, 3152, 3170, 3171, 3186, 3186, 3196, 3207
Zero-point energy: 712 kJ/mol
Entropy at 298.15 K (vibrations below 60 cm^-1 counted as 60): 561.1 J/(mol K)
Rotational constants (GHz): 1.028, 0.199, 0.182

33
CC(=O)OCC(=O)O[C@@H](C)Cc1ccccc1
C 5.1912 1.2847 -1.4797
C 4.2380 0.5240 -0.6132
O 3.6752 0.9435 0.3629
O 4.0897 -0.7464 -1.0564
C 3.1482 -1.5041 -0.3206
C 1.7375 -1.0155 -0.5781
O 1.4280 -0.2313 -1.4338
O 0.8961 -1.6116 0.2722
C -0.4956 -1.2196 0.1635
C -1.3008 -2.3539 0.7489
C -0.6892 0.1058 0.8951
C -2.0613 0.6697 0.6477
C -3.0705 0.5726 1.6038
C -4.3475 1.0602 1.3429
C -4.6303 1.6507 0.1169
C -3.6290 1.7554 -0.8439
C -2.3546 1.2686 -0.5790
H 4.9172 1.1623 -2.5242
H 5.1741 2.3313 -1.1996
H 6.1948 0.8843 -1.3467
H 3.2402 -2.5292 -0.6700
H 3.3492 -1.4611 0.7471
H -0.7203 -1.0844 -0.8938
H -1.1293 -3.2737 0.1937
H -1.0233 -2.5160 1.7899
H -2.3610 -2.1116 0.7045
H 0.0679 0.8056 0.5419
H -0.5264 -0.0565 1.9621
H -2.8537 0.1149 2.5607
H -5.1187 0.9783 2.0959
H -5.6215 2.0293 -0.0882
H -3.8401 2.2189 -1.7974
H -1.5743 1.3547 -1.3252

### COCC1=C[C@@H](C(C)C)C1, C9H16O

Frequencies (harmonic, cm-1): 44, 55, 92, 127, 157, 191, 224, 235, 255, 306, 331, 383, 403, 447, 458, 537, 718, 758, 860, 897, 925, 934, 944, 958, 971, 996, 1011, 1021, 1096, 1139, 1146, 1182, 1185, 1205, 1209, 1220, 1225, 1244, 1286, 1293, 1339, 1357, 1385, 1392, 1404, 1420, 1476, 1478, 1491, 1494, 1498, 1498, 1510, 1516, 1517, 1680, 2993, 2997, 3002, 3026, 3026, 3030, 3048, 3055, 3084, 3097, 3101, 3103, 3109, 3111, 3139, 3184
Zero-point energy: 611 kJ/mol
Entropy at 298.15 K (vibrations below 60 cm^-1 counted as 60): 442.9 J/(mol K)
Rotational constants (GHz): 2.572, 0.635, 0.629

26
COCC1=C[C@@H](C(C)C)C1
C 3.0480 0.8181 1.2366
O 3.3271 -0.3863 0.5577
C 2.3921 -1.4028 0.8723
C 1.0310 -1.1020 0.3508
C -0.2000 -1.0581 0.8824
C -0.8728 -0.6819 -0.4247
C -1.5888 0.6581 -0.4814
C -1.9991 0.9847 -1.9115
C -2.7982 0.6670 0.4449
C 0.5657 -0.7244 -1.0408
H 2.0705 1.2222 0.9595
H 3.0670 0.6692 2.3211
H 3.8227 1.5267 0.9584
H 2.7828 -2.3088 0.4090
H 2.3489 -1.5602 1.9569
H -0.5804 -1.2351 1.8802
H -1.5264 -1.4637 -0.8247
H -0.8809 1.4203 -0.1357
H -1.1413 0.9761 -2.5838
H -2.7188 0.2489 -2.2760
H -2.4669 1.9674 -1.9715
H -3.5174 -0.0953 0.1385
H -2.5112 0.4635 1.4764
H -3.3046 1.6318 0.4201
H 0.7262 -1.4761 -1.8138
H 0.9248 0.2408 -1.4007

### C1=C[C@@H]2[C@H](C=C1)[C@H]2c1ccccc1, C13H12

Frequencies (harmonic, cm-1): 55, 90, 102, 208, 237, 298, 332, 399, 412, 508, 541, 573, 619, 621, 628, 686, 710, 759, 766, 781, 850, 853, 877, 924, 943, 969, 973, 981, 984, 1002, 1006, 1013, 1017, 1050, 1057, 1098, 1103, 1109, 1172, 1181, 1203, 1203, 1212, 1241, 1303, 1342, 1361, 1363, 1430, 1435, 1471, 1490, 1536, 1607, 1630, 1655, 1679, 3156, 3158, 3166, 3170, 3174, 3176, 3182, 3187, 3194, 3194, 3204, 3208
Zero-point energy: 549 kJ/mol
Entropy at 298.15 K (vibrations below 60 cm^-1 counted as 60): 413.4 J/(mol K)
Rotational constants (GHz): 2.464, 0.423, 0.417

25
C1=C[C@@H]2[C@H](C=C1)[C@H]2c1ccccc1
C 3.4660 0.6757 -0.2669
C 2.5592 0.2544 -1.1688
C 1.1212 0.4714 -0.9775
C 0.7138 1.3722 0.2045
C 1.8059 1.9200 1.0159
C 3.0821 1.5247 0.8467
C 0.4333 -0.1109 0.2336
C -0.9606 -0.5955 0.1235
C -1.9062 0.0365 -0.6887
C -3.2072 -0.4436 -0.7721
C -3.5904 -1.5654 -0.0445
C -2.6587 -2.2018 0.7671
C -1.3568 -1.7204 0.8491
H 4.5159 0.4728 -0.4246
H 2.8798 -0.2445 -2.0732
H 0.5087 0.5091 -1.8686
H -0.1629 1.9937 0.0793
H 1.5606 2.6725 1.7529
H 3.8583 1.9264 1.4827
H 1.0740 -0.6845 0.8911
H -1.6304 0.9113 -1.2638
H -3.9228 0.0602 -1.4070
H -4.6024 -1.9383 -0.1105
H -2.9441 -3.0747 1.3375
H -0.6364 -2.2213 1.4826

### COC(=O)/C=C\N(C)C[Si](C)(C)C, C9H19NO2Si

Frequencies (harmonic, cm-1): 32, 54, 60, 77, 94, 130, 137, 149, 151, 158, 162, 171, 194, 203, 214, 222, 223, 280, 314, 345, 393, 431, 463, 598, 647, 678, 681, 686, 702, 711, 732, 763, 783, 802, 817, 843, 870, 878, 884, 959, 979, 1049, 1112, 1148, 1169, 1185, 1213, 1219, 1259, 1274, 1283, 1284, 1292, 1331, 1441, 1454, 1458, 1462, 1464, 1465, 1468, 1471, 1475, 1482, 1490, 1495, 1509, 1516, 1543, 1664, 1735, 3002, 3020, 3023, 3028, 3028, 3057, 3077, 3102, 3103, 3105, 3107, 3134, 3134, 3135, 3136, 3149, 3150, 3168, 3214
Zero-point energy: 711 kJ/mol
Entropy at 298.15 K (vibrations below 60 cm^-1 counted as 60): 566.2 J/(mol K)
Rotational constants (GHz): 0.975, 0.471, 0.357

32
COC(=O)/C=C\N(C)C[Si](C)(C)C
C -3.1627 1.1346 -2.9185
O -1.7626 1.3557 -3.0698
C -1.0088 0.9102 -2.0349
O -1.5215 0.3786 -1.0659
C 0.3945 1.1150 -2.3208
C 1.4979 0.9206 -1.5369
N 1.6756 0.7331 -0.2199
C 2.9871 0.3783 0.2759
C 0.6389 0.8736 0.7959
Si -0.0364 -0.7682 1.4912
C 0.1080 -2.1113 0.2073
C 0.9999 -1.2393 2.9832
C -1.7930 -0.5027 2.0515
H -3.5411 1.6512 -2.0397
H -3.3758 0.0725 -2.8201
H -3.6188 1.5319 -3.8186
H 0.6054 1.3832 -3.3442
H 2.4418 0.9525 -2.0702
H 3.7224 0.4756 -0.5184
H 3.2636 1.0378 1.1004
H 3.0088 -0.6507 0.6414
H -0.1805 1.4466 0.3741
H 1.0713 1.4665 1.6102
H -0.5296 -1.8897 -0.6469
H -0.1916 -3.0725 0.6284
H 1.1349 -2.2119 -0.1489
H 2.0480 -1.3983 2.7249
H 0.9609 -0.4639 3.7506
H 0.6292 -2.1635 3.4302
H -1.8518 0.2989 2.7900
H -2.1919 -1.4066 2.5151
H -2.4222 -0.2375 1.2033